Calculated electron affinities of radicals (gas phase, 298.15 K, machine-learned potential, ±0.5 kcal/mol)

{"radical": "N#CN1CCN(C([O])=O)CC1", "anion": "N#CN1CCN(C(=O)[O-])CC1", "electron_affinity_kcal_per_mol": 89.1}